## Computed electron affinities of radicals (gas phase, 298.15 K, machine-learned potential, ±0.5 kcal/mol)

| radical | anion | electron affinity (kcal/mol) |
| --- | --- | --- |
| [CH2]C(=O)c1ccc2c(C(N)=O)c[nH]c2c1 | [CH2-]C(=O)c1ccc2c(C(N)=O)c[nH]c2c1 | 51.6 |
| CC(=O)c1ccc2c(C([NH])=O)c[nH]c2c1 | CC(=O)c1ccc2c(C([NH-])=O)c[nH]c2c1 | 71.3 |
| CC(=O)c1ccc2c(c1)[N]C=C2C(N)=O | CC(=O)c1ccc2c(C(N)=O)c[n-]c2c1 | 77.6 |
| C1CCC23OC[N]C2CCCC3C1 | C1CCC23OC[N-]C2CCCC3C1 | 23.5 |
| [CH2]C(=O)Oc1ccc(C=O)nn1 | [CH2-]C(=O)Oc1ccc(C=O)nn1 | 65.4 |
| C=Cc1ccc([N]C(C)=O)nn1 | C=Cc1ccc([N-]C(C)=O)nn1 | 74.2 |
| [CH2]C(=O)Nc1ccc(C=C)nn1 | C=Cc1ccc(NC([CH2-])=O)nn1 | 53.4 |
| Cc1ccc(C=C[C](C=O)C2CCC2)cc1 | Cc1ccc(C=C[C-](C=O)C2CCC2)cc1 | 45.0 |
| [C]#CC(O)C(=O)OCS(C)(=O)=O | [C-]#CC(O)C(=O)OCS(C)(=O)=O | 92.8 |
| C#C[C](O)C(=O)OCS(C)(=O)=O | C#C[C-](O)C(=O)OCS(C)(=O)=O | 54.2 |
| C#CC([O])C(=O)OCS(C)(=O)=O | C#CC([O-])C(=O)OCS(C)(=O)=O | 80.3 |
| C#CC(O)C(=O)O[CH]S(C)(=O)=O | C#CC(O)C(=O)O[CH-]S(C)(=O)=O | 59.6 |
| C#CC(O)C(=O)OCS([CH2])(=O)=O | C#CC(O)C(=O)OCS([CH2-])(=O)=O | 64.0 |
| COCC[C](CCO)C(=O)O | COCC[C-](CCO)C(=O)O | 44.7 |
| COCCC(CCO)C([O])=O | COCCC(CCO)C(=O)[O-] | 91.1 |
| [CH2]S(=O)(=O)c1oc(C2CC2)cc1C(C)C | [CH2-]S(=O)(=O)c1oc(C2CC2)cc1C(C)C | 53.7 |